## Calculated enthalpies of homolysis of CN(C)N1CCCCC1=O (isolated molecules, 298.15 K, ±2 kJ/mol)

{"bond": "N-N", "radicals_formed": "C[N]C + O=C1CCCC[N]1", "enthalpy_of_homolysis_kj_per_mol": 285.4}
{"bond": "C-N", "radicals_formed": "[CH3] + C[N]N1CCCCC1=O", "enthalpy_of_homolysis_kj_per_mol": 291.8}
{"bond": "C-H", "radicals_formed": "CN(C)N1[CH]CCCC1=O + [H]", "enthalpy_of_homolysis_kj_per_mol": 382.2}
{"bond": "C-H", "radicals_formed": "CN(C)N1CCC[CH]C1=O + [H]", "enthalpy_of_homolysis_kj_per_mol": 392.5}
{"bond": "C-H", "radicals_formed": "[CH2]N(C)N1CCCCC1=O + [H]", "enthalpy_of_homolysis_kj_per_mol": 399.6}
{"bond": "C-H", "radicals_formed": "CN(C)N1CC[CH]CC1=O + [H]", "enthalpy_of_homolysis_kj_per_mol": 415.1}
{"bond": "C-H", "radicals_formed": "CN(C)N1C[CH]CCC1=O + [H]", "enthalpy_of_homolysis_kj_per_mol": 415.9}